Bond strengths of CN(C)c1ccc2c(-c3ccccc3)c[nH]c2c1, calculated (isolated molecules, 298.15 K, machine-learned potential, ±0.03 eV)

bond: radicals formed, bond dissociation enthalpy (eV)
- C-C: CN(C)c1ccc2[c]c[nH]c2c1 + [c]1ccccc1, 5.442
- C-H: CN(C)c1ccc2c(-c3ccccc3)[c][nH]c2c1 + [H], 5.153
- C-H: CN(C)c1ccc2c(-c3cc[c]cc3)c[nH]c2c1 + [H], 4.893
- C-H: CN(C)c1[c]c2[nH]cc(-c3ccccc3)c2cc1 + [H], 4.889
- C-H: CN(C)c1ccc2c(-c3[c]cccc3)c[nH]c2c1 + [H], 4.881
- C-H: CN(C)c1ccc2c(-c3c[c]ccc3)c[nH]c2c1 + [H], 4.870
- C-H: CN(C)c1c[c]c2c(-c3ccccc3)c[nH]c2c1 + [H], 4.864
- C-H: CN(C)c1[c]cc2c(-c3ccccc3)c[nH]c2c1 + [H], 4.830
- C-N: C[N]C + [c]1ccc2c(-c3ccccc3)c[nH]c2c1, 4.071
- C-H: [CH2]N(C)c1ccc2c(-c3ccccc3)c[nH]c2c1 + [H], 3.896
- N-H: CN(C)c1ccc2c(c1)[N]C=C2c1ccccc1 + [H], 3.634
- C-N: [CH3] + C[N]c1ccc2c(-c3ccccc3)c[nH]c2c1, 2.906